Bonds broken and formed, computed (isolated molecules, 298.15 K, bond dissociation enthalpies in kJ/mol, machine-learned potential, ±3 kJ/mol)

COCOc1cccc(C(F)(F)F)c1 + C → CCOc1cccc(C(F)(F)F)c1 + CO: ΔH 1.3 kJ/mol
  broken: C-O in COCOc1cccc(C(F)(F)F)c1 375.7, C-H in C 438.0
  formed: C-C in CCOc1cccc(C(F)(F)F)c1 374.3, O-H in CO 438.1